# Calculated bonds broken and formed (gas phase, 298.15 K, bond dissociation enthalpies in kJ/mol, ±1.9 kJ/mol)

ClCc1ccn[nH]1 + C (methane) -> CCl (chloromethane) + Cc1ccn[nH]1
Broken: Cl-C in ClCc1ccn[nH]1 295.0, C-H in C (methane) 438.0
Formed: Cl-C in CCl (chloromethane) 349.7, C-H in Cc1ccn[nH]1 375.3
ΔH = 733.0 - 725.0 = 8.0 kJ/mol

Clc1cc[nH]n1 + BrBr (bromine) -> Br (hydrogen bromide) + Clc1cc(Br)[nH]n1
Broken: H-C in Clc1cc[nH]n1 500.3, Br-Br in BrBr (bromine) 192.5
Formed: H-Br in Br (hydrogen bromide) 364.7, C-Br in Clc1cc(Br)[nH]n1 357.9
ΔH = 692.8 - 722.6 = -29.8 kJ/mol